**Computed enthalpies of isomers of C9H17NO3S (gas phase, 298.15 K, from a machine-learned potential, ±0.6 kcal/mol)**

isomer: relative enthalpy (kcal/mol)
CSCNC(=O)[C@H](CC(=O)O)C(C)C: 0.0
CN(C)[C@H]1CCC(=O)[C@H](S(C)(=O)=O)C1: 41.5
CN(CC1CCC1)C(=O)CS(C)(=O)=O: 45.7
CC(=O)N[C@@H]1CC[C@@H](S(C)(=O)=O)CC1: 11.4
CC(=O)N[C@H]1CCCC[C@@H]1S(C)(=O)=O: 10.4
CC(=O)N[C@H]1CCC[C@@H](S(C)(=O)=O)C1: 10.4